Computed conformers (gas phase, atoms numbered as in the SMILES, hydrogens last, from a machine-learned potential, ±0.1 kcal/mol):

C1CCN[C@]23O[C@H](C[C@@H]4CCSC4)S[C@H]2[C@H]3CC1

conformer	shape	relative energy (kcal/mol)
1	O6-C7-C8-C9 54°; C7-C8-C9-C10 177°	0.00
2	O6-C7-C8-C9 67°; C7-C8-C9-C10 -70°	0.56
3	O6-C7-C8-C9 178°; C7-C8-C9-C10 -61°	0.89
4	O6-C7-C8-C9 175°; C7-C8-C9-C10 -142°	1.67
5	O6-C7-C8-C9 -72°; C7-C8-C9-C10 178°	2.04

C1CCN[C@]23O[C@H](C[C@@H]4CCSC4)S[C@H]2[C@@H]3CC1

conformer	shape	relative energy (kcal/mol)
1	O6-C7-C8-C9 -52°; C7-C8-C9-C10 -153°	0.00
2	O6-C7-C8-C9 -52°; C7-C8-C9-C10 -155°	0.02
3	O6-C7-C8-C9 -36°; C7-C8-C9-C10 -62°	1.08
4	O6-C7-C8-C9 175°; C7-C8-C9-C10 -143°	1.16
5	O6-C7-C8-C9 178°; C7-C8-C9-C10 -59°	3.75

C1CCN[C@H]2[C@H](CC1)C[C@H]1CCO[C@H]12

conformer	shape	relative energy (kcal/mol)
1	differs in other angles	0.00
2	differs in other angles	0.28
3	differs in other angles	0.67
4	differs in other angles	1.57
5	hydrogen bond N4-H···O13 2.07 Å	3.00

C1CCN[C@H]2[C@@H](CC1)C[C@H]1CCO[C@H]12

conformer	shape	relative energy (kcal/mol)
1	hydrogen bond N4-H···O13 2.07 Å	0.00
2	hydrogen bond N4-H···O13 2.02 Å	0.84
3	hydrogen bond N4-H···O13 2.05 Å	1.37
4	hydrogen bond N4-H···O13 2.07 Å	2.24
5	hydrogen bond N4-H···O13 2.08 Å	2.63

C1CCN[C@H]2CCC[C@H]2CC1

conformer	shape	relative energy (kcal/mol)
1	differs in other angles	0.00
2	differs in other angles	0.23
3	differs in other angles	1.60

C1CCN[C@H]2CCC[C@@H]2CC1

conformer	shape	relative energy (kcal/mol)
1	differs in other angles	0.00
2	differs in other angles	0.77
3	differs in other angles	1.18
4	differs in other angles	2.59
5	differs in other angles	2.74